Tautomeric equilibria, calculated (isolated molecules, 298.15 K, machine-learned potential, ±0.4 kcal/mol)

tautomer A: tautomer B | ΔH (A to B) (kcal/mol) | ΔG (A to B) (kcal/mol)
O=Cc1cc(CO)n[nH]1: OC=C1C=C(CO)N=N1 | 23.2 | 23.4
O=Cc1cc(CO)n[nH]1: O=Cc1cc(CO)[nH]n1 | 0.0 | 0.0
O=Cc1cc(CO)n[nH]1: O=CC1C=C(CO)N=N1 | 31.7 | 31.2
O=Cc1cc(Cl)n[nH]1: O=CC1C=C(Cl)N=N1 | 32.3 | 31.6
O=Cc1cc(Cl)n[nH]1: OC=C1C=C(Cl)N=N1 | 23.1 | 23.3
O=Cc1cc(Cl)n[nH]1: O=Cc1cc(Cl)[nH]n1 | 1.3 | 1.2